A distorted molecule, calculated positions (bohr) and forces (hartree/bohr, ±0.00018). Atoms in the order of the SMILES, hydrogens last

# O=C(O)C[C@H]1CC[C@H](Cl)C1

Energy above the relaxed shape: 0.2642 hartree

atom x y z Fx Fy Fz
O1 -1.637 3.366 -1.655 -0.0345 -0.0089 0.0139
C2 -3.427 2.385 -0.448 0.1031 0.0426 -0.0687
O3 -5.576 3.499 -0.278 -0.0513 -0.0137 0.0257
C4 -3.002 0.108 0.878 -0.1116 -0.0828 0.0752
C5 -0.475 -1.405 1.112 -0.0517 0.3462 -0.3300
C6 0.239 -1.850 -1.628 0.0315 -0.0698 -0.0742
C7 3.078 -0.623 -1.814 -0.0460 -0.0606 -0.1987
C8 3.666 -0.298 0.570 0.1475 -0.0002 0.1618
Cl9 4.940 -3.647 1.704 -0.0089 0.0138 0.0002
C10 1.354 0.210 2.033 0.0961 0.0866 0.0777
H11 -5.665 4.916 -1.348 0.0074 0.0188 -0.0143
H12 -3.889 0.696 2.808 0.0211 -0.0157 -0.0185
H13 -5.101 -1.378 0.302 0.0674 0.0392 0.0113
H14 -0.657 -2.558 2.068 -0.0650 -0.3718 0.2761
H15 0.412 -4.077 -2.148 -0.0010 0.0495 0.0197
H16 -1.056 -1.227 -3.322 0.0223 -0.0007 0.0442
H17 4.480 -1.746 -3.293 -0.0353 0.0258 0.0468
H18 2.836 1.166 -2.715 -0.0036 0.0185 -0.0064
H19 5.701 0.782 1.083 -0.0651 -0.0199 -0.0133
H20 1.009 2.136 1.497 -0.0064 0.0149 -0.0010
H21 1.850 0.347 4.137 -0.0158 -0.0118 -0.0275